**Calculated isomers (isolated molecules, 298.15 K)**

**C8H9NOS (±0.2 kcal/mol)**

isomer: relative enthalpy (kcal/mol)
O/N=C(\S)Cc1ccccc1: 0.0
O/N=C(/S)Cc1ccccc1: 3.6

**C5H6N4O3S (±0.2 kcal/mol)**

COC(=O)/C=C\N(O)c1nnns1: 0.0
COC(=O)/C=C/N(O)c1nnns1: 3.8

**C11H16N8O2S (±0.9 kcal/mol)**

CSc1nnn([C@@H](O)c2ncn(CC(=O)[C@H]3CCCN3)n2)n1: 0.0
O=S(=O)(N[C@@H]1CC[C@H](CCc2cncnn2)C1)c1nn[nH]n1: 22.5

**C12H22BrNS (±0.7 kcal/mol)**

Br[C@@H]1CSCC[C@H]1CNC1CCCCC1: 0.0
CN[C@@H]1C[C@H]2CCCCSC[C@@H]2C[C@@H]1Br: 7.5

**C8H11N3O3 (±0.6 kcal/mol)**

O=C(O)[C@@H]1CCCCOc2[nH]nnc21: 0.0
O=C(N[C@@H]1CCCCO1)c1ncno1: 5.5
COC(=O)OCCc1nnncc1C: 15.9
CC(=O)Nc1c(CN)coc1/C=N/O: 21.3
COC(=O)c1cc(NN)ccc1NO: 32.0
CCOc1cc(/C=N/O)nnc1OC: 52.4

**C8H11FO (±0.2 kcal/mol)**

CC(=O)C/C=C/C=C/CF: 0.0
CC(=O)C/C=C\C=C\CF: 1.0
CC(=O)C/C=C/C=C\CF: 1.8
CC(=O)C/C=C\C=C/CF: 2.6

**C9H16N2O2 (±0.6 kcal/mol)**

CC(C)(C)[C@@H]1CC(=O)N(C(N)=O)C1: 0.0
CC(C)(C)N1C[C@@H](C(N)=O)CC1=O: 11.9
CC(=O)N[C@@H]1CC(=O)N(C(C)C)C1: 14.0
CC(=O)NN1C[C@@H](C(C)C)CC1=O: 34.5
C=C[C@@H]1C[C@@H]([N+](=O)[O-])CN1C(C)C: 117.5

**C18H19NO2 (±0.9 kcal/mol)**

O=C(O)c1ccccc1NCc1cccc2c1CCCC2: 0.0
O=C(Oc1ccc(Cc2ccccc2)cc1)N1CCCC1: 15.6
O=C(CC1(CC(=O)n2cccc2)CCC1)c1ccccc1: 41.4
C=C/C(=C(\O)c1cc(C#N)ccc1C=O)C1CCCCC1: 52.2